Calculated positions (Å), a relaxed molecule. Atoms in the order of the SMILES, hydrogens last

# C=C[C@@H](C#CC)N/C=C\C(C)(C)C

Angles: C1–C2–C3 125°, C2–C3–C4 114°, C2–C3–N7 108°, C4–C3–N7 112°, C3–C4–C5 177°, C4–C5–C6 179°, C3–N7–C8 116°, N7–C8–C9 128°, C8–C9–C10 127°, C9–C10–C11 108°, C9–C10–C12 111°, C9–C10–C13 111°, C11–C10–C12 108°, C11–C10–C13 108°, C12–C10–C13 111°

atom	x (Å)	y (Å)	z (Å)
C1	-0.26	4.04	-0.64
C2	-0.42	2.99	-1.44
C3	0.45	1.76	-1.43
C4	1.53	1.81	-0.44
C5	2.40	1.80	0.40
C6	3.47	1.77	1.40
N7	-0.42	0.59	-1.24
C8	0.16	-0.65	-1.48
C9	-0.09	-1.82	-0.86
C10	-1.02	-2.06	0.31
C11	-1.00	-3.56	0.63
C12	-0.54	-1.31	1.55
C13	-2.46	-1.67	-0.03
H14	-0.92	4.89	-0.71
H15	0.54	4.08	0.09
H16	-1.22	2.96	-2.16
H17	0.89	1.65	-2.42
H18	3.80	2.78	1.63
H19	4.32	1.20	1.04
H20	3.11	1.31	2.32
H21	-0.91	0.65	-0.36
H22	0.87	-0.64	-2.31
H23	0.43	-2.68	-1.26
H24	-1.33	-4.14	-0.23
H25	0.01	-3.89	0.89
H26	-1.65	-3.78	1.47
H27	0.47	-1.62	1.83
H28	-0.52	-0.23	1.41
H29	-1.21	-1.51	2.40
H30	-2.82	-2.24	-0.89
H31	-2.55	-0.61	-0.28
H32	-3.11	-1.87	0.82